## Geometry (computed, isolated molecules, Å, at the energy minimum)

### CS(=O)(=O)c1cccc(C2CCC2)c1, C11H14O2S

28
C11H14O2S
H -3.881 -1.788 -0.230
C -0.527 0.912 0.175
C 3.288 -1.862 0.342
C -2.443 -0.648 1.096
H -4.496 -0.267 0.441
H -2.675 -0.533 2.152
H -2.164 -0.526 -1.533
C -0.003 2.152 0.540
H 2.414 -2.298 0.816
H -0.013 -1.016 -0.661
H 3.969 -2.639 0.004
H -1.720 -1.455 0.973
C 1.696 0.248 -0.480
H -2.491 1.491 0.737
O 3.936 -0.344 -1.656
C -2.794 0.087 -0.889
C -1.986 0.617 0.324
H 3.797 -1.171 1.009
O 2.007 -1.900 -1.908
H -3.321 0.818 -1.497
H 3.266 1.693 -0.269
C 1.350 2.444 0.391
H -0.670 2.906 0.939
C -3.606 -0.787 0.091
C 0.346 -0.046 -0.343
C 2.216 1.489 -0.123
S 2.780 -0.993 -1.111
H 1.726 3.418 0.670

Rotational constants (GHz): 1.101, 0.373, 0.312

### CS(=O)(=O)c1cccc(Cl)c1, C7H7ClO2S

18
C7H7ClO2S
H -1.355 -1.371 -0.929
C -0.288 0.052 0.284
H -0.696 2.498 -2.651
C 0.067 2.223 -0.656
H 1.572 -2.637 2.035
S -0.095 -1.087 1.623
H 2.226 -1.187 1.219
C 1.418 -1.913 1.237
O 0.113 -0.327 2.820
H 1.314 -2.417 0.280
H 0.445 3.232 -0.578
C 0.216 1.341 0.408
C -0.943 -0.374 -0.866
Cl -1.887 0.031 -3.357
O -1.151 -2.051 1.537
H 0.693 1.642 1.329
C -0.574 1.819 -1.821
C -1.075 0.525 -1.914

Rotational constants (GHz): 1.681, 0.505, 0.426

### CS(=O)(=O)c1cccc(O)c1, C7H8O3S

19
C7H8O3S
H -1.309 3.369 -1.151
C -0.123 -2.121 0.172
O -0.187 1.178 -2.555
C 0.356 0.190 -0.218
C 1.047 0.285 0.983
C 0.553 -2.045 1.387
C -0.232 -0.998 -0.639
H 1.519 1.214 1.264
H -2.052 1.844 -0.584
C 1.135 -0.849 1.785
H -0.930 2.751 0.483
S 0.200 1.618 -1.246
C -1.172 2.479 -0.540
O -0.655 -3.324 -0.172
H 1.670 -0.804 2.722
H -0.738 -1.034 -1.595
H 0.623 -2.933 2.000
H -1.069 -3.252 -1.035
O 1.364 2.433 -1.062

Rotational constants (GHz): 1.964, 0.658, 0.555